Geometry and vibrations (calculated, isolated molecules, Å, at the energy minimum):

**COc1ccc(CN(C)/C=C/Cl)cc1, C11H14ClNO**

Harmonic vibrations (cm^-1): 25, 31, 58, 93, 136, 166, 174, 181, 225, 260, 265, 308, 349, 355, 369, 396, 425, 464, 522, 540, 614, 648, 722, 747, 774, 823, 838, 855, 871, 904, 945, 952, 983, 996, 1031, 1082, 1090, 1126, 1150, 1183, 1193, 1214, 1219, 1231, 1242, 1284, 1304, 1323, 1338, 1343, 1376, 1412, 1451, 1458, 1480, 1497, 1502, 1507, 1515, 1518, 1556, 1632, 1666, 1680, 2969, 2976, 3022, 3063, 3089, 3090, 3141, 3159, 3172, 3181, 3184, 3207, 3221, 3245
Zero-point energy: 6.282 eV
Entropy at 298.15 K (vibrations below 60 cm^-1 counted as 60): 498.0 J/(mol K)
Rotational constants (GHz): 2.701, 0.180, 0.177

28
C11H14ClNO
C 0.799 -1.380 -0.000
H 0.294 1.350 -1.522
H 0.465 -3.374 -0.714
H -1.181 -4.468 -1.848
H -1.579 0.763 1.056
H -1.000 -5.046 -0.172
Cl 1.711 5.895 1.462
H 1.104 3.234 2.086
H -2.532 -5.291 -1.039
H 0.041 3.098 -1.456
C -1.695 -4.616 -0.897
C 1.341 4.532 0.461
C 1.053 3.345 1.010
C 0.676 2.282 -1.113
H 2.157 0.751 0.575
C 0.252 -0.212 0.506
H 1.335 4.748 -0.593
C 1.124 0.954 0.887
C 0.003 -2.481 -0.322
H 1.694 2.448 -1.491
H 1.135 1.067 1.973
H -3.012 -1.184 0.489
O -2.246 -3.405 -0.418
H 1.869 -1.446 -0.152
C -1.135 -0.149 0.679
N 0.642 2.212 0.331
C -1.940 -1.225 0.360
C -1.373 -2.402 -0.139

**COc1ccc(CN(C)/C=C\Cl)cc1, C11H14ClNO**

Harmonic vibrations (cm^-1): 9, 50, 64, 70, 101, 148, 160, 185, 230, 255, 276, 288, 340, 405, 419, 424, 462, 479, 523, 581, 646, 674, 704, 715, 736, 768, 822, 836, 854, 891, 919, 947, 977, 982, 1032, 1083, 1088, 1130, 1149, 1176, 1183, 1198, 1214, 1229, 1240, 1284, 1317, 1339, 1353, 1383, 1395, 1412, 1455, 1465, 1480, 1491, 1497, 1506, 1518, 1526, 1554, 1630, 1664, 1696, 3006, 3020, 3047, 3084, 3088, 3131, 3158, 3159, 3165, 3165, 3191, 3207, 3218, 3245
Zero-point energy: 6.293 eV
Entropy at 298.15 K (vibrations below 60 cm^-1 counted as 60): 501.0 J/(mol K)
Rotational constants (GHz): 1.163, 0.302, 0.265

28
C11H14ClNO
C 1.295 0.535 -0.658
C -3.910 0.268 -0.368
H -0.523 -1.152 -3.040
H 4.192 -1.027 1.786
H -0.567 -1.866 -1.422
H -3.438 -1.505 -1.231
Cl -3.737 1.940 0.055
O 2.597 -0.091 2.727
C -1.180 -1.430 -2.217
H 4.457 -0.380 3.420
H -1.680 1.751 -1.283
C -3.079 -0.491 -1.101
H 4.372 0.728 2.033
C -1.051 0.895 -1.501
C 0.424 0.271 1.953
H -0.504 1.112 -2.421
N -1.908 -0.254 -1.777
H 3.273 0.201 0.101
C -0.060 0.657 -0.388
C 3.981 -0.197 2.462
H 0.104 0.169 2.980
H -4.819 -0.166 0.010
H -1.534 0.618 1.181
C 2.227 0.287 0.352
C 1.786 0.153 1.663
H 1.646 0.636 -1.678
C -0.484 0.520 0.940
H -1.880 -2.180 -2.578

**COc1ccc(CN(C)/C=C/N)cc1, C11H16N2O**

Harmonic vibrations (cm^-1): 22, 48, 62, 102, 136, 171, 185, 205, 240, 266, 280, 313, 322, 351, 392, 404, 425, 468, 494, 522, 565, 604, 647, 723, 764, 783, 808, 822, 833, 857, 880, 934, 949, 972, 974, 1031, 1063, 1083, 1106, 1129, 1154, 1179, 1183, 1195, 1203, 1214, 1231, 1272, 1286, 1334, 1336, 1344, 1371, 1391, 1398, 1453, 1456, 1480, 1484, 1492, 1506, 1518, 1522, 1553, 1630, 1650, 1663, 1731, 2970, 3020, 3038, 3074, 3088, 3089, 3120, 3134, 3157, 3166, 3180, 3203, 3204, 3218, 3521, 3618
Zero-point energy: 7.003 eV
Entropy at 298.15 K (vibrations below 60 cm^-1 counted as 60): 494.5 J/(mol K)
Rotational constants (GHz): 1.264, 0.340, 0.303

30
C11H16N2O
H 1.704 -1.036 2.083
H -0.503 -2.334 -4.488
C 0.404 -0.988 -2.248
H -2.269 -2.015 -0.452
H 2.233 -0.254 -1.415
N 1.429 0.996 1.812
C -1.281 -1.623 -0.645
C 0.282 1.016 2.617
N -1.666 2.057 3.628
C -1.376 -1.717 -4.266
H 0.245 0.207 3.341
C 0.849 -0.765 0.134
H -0.679 2.762 1.909
H -1.152 -0.676 -4.508
H 0.728 2.056 0.100
C 1.749 -0.320 1.260
H 2.485 1.979 0.325
H 0.752 -0.875 -3.263
H -0.768 -1.381 1.410
H -1.688 1.245 4.227
O -1.770 -1.854 -2.916
H -2.586 2.199 3.238
H -2.218 -2.053 -4.861
H 1.509 3.023 1.370
C -0.432 -1.268 0.388
C -0.866 -1.481 -1.971
C 1.533 2.068 0.847
C 1.245 -0.635 -1.191
H 2.781 -0.287 0.907
C -0.673 1.954 2.625

**COc1ccc(CN(C)/C=C\NC(C)=O)cc1, C13H18N2O2**

Harmonic vibrations (cm^-1): 11, 12, 20, 39, 47, 70, 98, 106, 118, 179, 205, 237, 252, 264, 275, 337, 352, 359, 401, 423, 431, 478, 521, 551, 566, 607, 623, 646, 681, 684, 726, 767, 791, 823, 838, 861, 888, 950, 961, 975, 987, 1004, 1008, 1031, 1040, 1059, 1083, 1125, 1130, 1150, 1183, 1189, 1192, 1212, 1224, 1240, 1253, 1272, 1287, 1296, 1332, 1352, 1392, 1393, 1408, 1449, 1454, 1480, 1480, 1491, 1496, 1504, 1507, 1510, 1518, 1523, 1557, 1631, 1664, 1728, 1756, 2949, 2962, 3021, 3057, 3075, 3088, 3089, 3112, 3136, 3141, 3150, 3159, 3174, 3175, 3206, 3219, 3242, 3614
Zero-point energy: 8.018 eV
Entropy at 298.15 K (vibrations below 60 cm^-1 counted as 60): 574.1 J/(mol K)
Rotational constants (GHz): 0.851, 0.187, 0.160

35
C13H18N2O2
H 2.265 -2.678 0.996
C 1.821 -1.625 2.801
H -1.738 -2.183 -1.445
N -1.294 1.037 -2.889
O -1.953 2.160 -4.744
H -0.228 -3.115 -1.382
C 0.785 0.348 1.157
C 1.326 -0.794 0.579
C 0.752 0.521 2.539
C 0.031 -0.936 -2.902
H 1.275 1.643 5.016
C 1.273 -0.473 3.365
H -0.585 0.137 -4.634
H 0.378 1.122 0.519
C -0.588 0.047 -3.559
O 1.292 -0.411 4.723
H 1.895 -1.870 -1.180
H -2.385 4.024 -2.891
C 1.337 -0.958 -0.916
H -0.781 -2.215 0.046
H 1.850 -0.117 -1.382
H -2.497 2.834 -1.577
C -1.952 2.049 -3.533
H -0.319 0.851 5.064
C -2.684 3.012 -2.633
N -0.019 -0.998 -1.477
H 0.837 0.606 6.390
H 0.574 -1.706 -3.446
H -3.751 2.920 -2.827
C 1.842 -1.777 1.423
C 0.736 0.744 5.319
H 0.328 1.423 2.951
C -0.729 -2.198 -1.041
H -1.311 0.962 -1.885
H 2.218 -2.386 3.457

**COc1ccc(CN(C)/C=C\[S@](C)=O)cc1, C12H17NO2S**

Harmonic vibrations (cm^-1): 29, 32, 49, 54, 78, 112, 153, 164, 180, 233, 245, 255, 259, 268, 286, 328, 334, 344, 386, 422, 425, 491, 522, 530, 558, 638, 658, 680, 712, 716, 755, 766, 832, 839, 843, 886, 950, 952, 962, 985, 985, 1011, 1028, 1080, 1081, 1100, 1134, 1151, 1183, 1188, 1205, 1214, 1219, 1259, 1288, 1303, 1325, 1330, 1343, 1385, 1402, 1444, 1454, 1458, 1468, 1475, 1480, 1490, 1494, 1506, 1518, 1524, 1556, 1630, 1655, 1665, 3022, 3023, 3029, 3044, 3074, 3092, 3101, 3134, 3148, 3150, 3157, 3161, 3165, 3176, 3192, 3205, 3222
Zero-point energy: 7.441 eV
Entropy at 298.15 K (vibrations below 60 cm^-1 counted as 60): 550.5 J/(mol K)
Rotational constants (GHz): 0.831, 0.240, 0.198

33
C12H17NO2S
C -1.568 -1.526 0.217
H -0.634 5.520 -0.024
H 0.578 1.087 -1.733
H -0.363 0.228 0.359
C -0.350 -0.844 0.205
C 1.663 0.992 -1.638
H 1.717 -3.436 -0.446
C -3.945 -2.982 0.212
H 2.126 1.940 -1.906
H -4.718 -3.741 0.159
H 1.055 5.505 0.559
C 0.115 4.958 0.527
H 2.664 -0.914 0.949
H 2.008 0.224 -2.327
C 2.177 -0.801 -0.022
N 2.078 0.617 -0.302
H 1.547 3.237 1.769
C -0.399 -3.585 -0.235
C 1.466 2.724 0.822
C 0.799 -2.896 -0.251
H 2.448 1.084 1.646
H 2.832 -1.259 -0.766
H -3.961 -2.514 1.198
H -4.125 -2.224 -0.551
C -1.593 -2.899 -0.000
H -2.475 -0.967 0.388
C 0.843 -1.517 -0.025
C 1.999 1.479 0.741
H -0.246 4.731 1.528
O -2.722 -3.656 -0.014
O -0.932 2.668 -0.267
H -0.438 -4.650 -0.412
S 0.355 3.416 -0.359

**COc1ccc(CN(C)/C=C/[Si](C)(C)C)cc1, C14H23NOSi**

Harmonic vibrations (cm^-1): 7, 20, 30, 58, 81, 92, 100, 140, 157, 172, 181, 182, 187, 196, 204, 224, 232, 260, 263, 287, 311, 337, 351, 388, 422, 449, 468, 511, 525, 592, 632, 647, 673, 696, 698, 721, 752, 754, 768, 800, 809, 823, 834, 853, 857, 860, 881, 898, 946, 974, 977, 995, 1031, 1083, 1090, 1129, 1148, 1183, 1195, 1196, 1211, 1215, 1232, 1282, 1284, 1287, 1291, 1305, 1337, 1345, 1363, 1381, 1415, 1452, 1458, 1458, 1460, 1462, 1470, 1471, 1479, 1479, 1486, 1493, 1506, 1516, 1518, 1554, 1630, 1647, 1664, 2994, 3022, 3023, 3023, 3024, 3041, 3086, 3090, 3092, 3104, 3104, 3106, 3107, 3110, 3110, 3127, 3136, 3142, 3158, 3167, 3177, 3206, 3218
Zero-point energy: 9.289 eV
Entropy at 298.15 K (vibrations below 60 cm^-1 counted as 60): 616.6 J/(mol K)
Rotational constants (GHz): 0.738, 0.177, 0.157

40
C14H23NOSi
C 2.266 2.137 -1.219
O 4.909 -0.383 -0.748
C 1.355 1.728 -0.257
H -2.660 -4.025 1.613
H -1.343 -0.982 3.021
C 3.769 0.351 -0.642
C -1.104 1.386 -1.979
H 0.060 3.390 -0.609
H 6.200 1.025 -1.560
H -2.804 -1.718 3.674
H -5.201 -2.397 1.842
H -1.172 -3.312 0.981
C 1.673 0.605 0.517
H 5.386 -0.036 -2.737
H -2.519 -3.648 -0.104
H -2.352 -0.673 -1.108
H -2.828 -0.035 3.160
H 6.658 -0.688 -1.680
C 2.862 -0.076 0.332
H 4.157 1.815 -2.178
N -1.111 1.676 -0.564
C -2.260 -3.303 0.899
C -4.807 -1.671 1.129
C -2.429 -1.022 2.921
H -0.465 0.531 -2.227
H 0.978 0.258 1.270
H -5.252 -0.700 1.352
C 3.473 1.464 -1.421
C 0.034 2.436 -0.079
H -5.143 -1.967 0.133
H -0.739 2.260 -2.516
H -2.117 1.170 -2.313
H -1.494 0.975 1.327
C 5.833 0.013 -1.742
H -0.142 2.650 0.976
Si -2.939 -1.587 1.211
C -2.264 -0.425 -0.054
H 2.043 3.003 -1.830
H 3.113 -0.941 0.928
C -1.624 0.715 0.281